Computed heats of reaction (isolated molecules, 298.15 K, machine-learned potential, ±0.03 eV):

| reaction | type | heat of reaction (eV) | ΔG (eV) |
| --- | --- | --- | --- |
| OC(Cl)C(S)CC(F)(F)F + Cl (hydrogen chloride) ⇌ OCC(S)CC(F)(F)F + ClCl (chlorine) | reverse of the chlorination of a saturated carbon | 1.480 | 1.437 |
| COCC(Cl)SC(=O)CSC + Cl (hydrogen chloride) ⇌ COCCSC(=O)CSC + ClCl (chlorine) | reverse of the chlorination of a saturated carbon | 1.097 | 1.073 |